## Conformers, calculated (gas phase, atoms numbered as in the SMILES, hydrogens last, ±0.4 kJ/mol)

### O=C(/C=C\[C@H](O)C1CCC1)[N+](=O)[O-]

| conformer | shape | energy above the lowest (kJ/mol) |
| --- | --- | --- |
| 1 | O1-C2-C3-C4 -9°; C3-C4-C5-O6 -155°; C4-C5-O6-H17 175°; C4-C5-C7-C8 170°; O1-C2-N11-O12 0° | 0.00 |
| 2 | O1-C2-C3-C4 16°; C3-C4-C5-O6 -75°; C4-C5-O6-H17 76°; C4-C5-C7-C8 -169°; O1-C2-N11-O12 177°; hydrogen bond O6-H···O1 2.14 Å | 1.01 |
| 3 | O1-C2-C3-C4 -10°; C3-C4-C5-O6 -138°; C4-C5-O6-H17 75°; C4-C5-C7-C8 -173°; O1-C2-N11-O12 -17° | 1.09 |
| 4 | O1-C2-C3-C4 15°; C3-C4-C5-O6 -75°; C4-C5-O6-H17 76°; C4-C5-C7-C8 -69°; O1-C2-N11-O12 -177°; hydrogen bond O6-H···O1 2.13 Å | 2.27 |
| 5 | O1-C2-C3-C4 -13°; C3-C4-C5-O6 -138°; C4-C5-O6-H17 -171°; C4-C5-C7-C8 -72°; O1-C2-N11-O12 178° | 2.69 |

### O=C(/C=C/[C@H](O)[C@H]1CO1)[N+](=O)[O-]

| conformer | shape | energy above the lowest (kJ/mol) |
| --- | --- | --- |
| 1 | O1-C2-C3-C4 0°; C3-C4-C5-O6 2°; C4-C5-O6-H16 -164°; C4-C5-C7-C8 89°; O1-C2-N10-O11 -173°; hydrogen bond O6-H···O9 2.18 Å | 0.00 |
| 2 | O1-C2-C3-C4 -179°; C3-C4-C5-O6 3°; C4-C5-O6-H16 -163°; C4-C5-C7-C8 88°; O1-C2-N10-O11 -85°; hydrogen bond O6-H···O9 2.17 Å | 1.60 |
| 3 | O1-C2-C3-C4 1°; C3-C4-C5-O6 -139°; C4-C5-O6-H16 -161°; C4-C5-C7-C8 85°; O1-C2-N10-O11 173°; hydrogen bond O6-H···O9 2.16 Å | 4.74 |
| 4 | O1-C2-C3-C4 1°; C3-C4-C5-O6 0°; C4-C5-O6-H16 178°; C4-C5-C7-C8 -142°; O1-C2-N10-O11 2° | 9.38 |

### O=C(/C=C\[C@H](O)[C@H]1CO1)[N+](=O)[O-]

| conformer | shape | energy above the lowest (kJ/mol) |
| --- | --- | --- |
| 1 | O1-C2-C3-C4 -12°; C3-C4-C5-O6 -157°; C4-C5-O6-H16 -163°; C4-C5-C7-C8 84°; O1-C2-N10-O11 -5°; hydrogen bond O6-H···O9 2.17 Å | 0.00 |
| 2 | O1-C2-C3-C4 -111°; C3-C4-C5-O6 3°; C4-C5-O6-H16 -161°; C4-C5-C7-C8 89°; O1-C2-N10-O11 21°; hydrogen bond O6-H···O9 2.16 Å | 7.12 |
| 3 | O1-C2-C3-C4 97°; C3-C4-C5-O6 15°; C4-C5-O6-H16 -154°; C4-C5-C7-C8 83°; O1-C2-N10-O11 -20°; hydrogen bond O6-H···O9 2.09 Å | 8.88 |
| 4 | O1-C2-C3-C4 11°; C3-C4-C5-O6 -69°; C4-C5-O6-H16 76°; C4-C5-C7-C8 -132°; O1-C2-N10-O11 1°; hydrogen bond O6-H···O1 2.05 Å | 10.74 |

### O=C(/C=C\[C@H](O)[C@@H]1CO1)[N+](=O)[O-]

| conformer | shape | energy above the lowest (kJ/mol) |
| --- | --- | --- |
| 1 | O1-C2-C3-C4 -10°; C3-C4-C5-O6 -155°; C4-C5-O6-H16 -83°; C4-C5-C7-C8 154°; O1-C2-N10-O11 175°; hydrogen bond O6-H···O9 2.14 Å | 0.00 |
| 2 | O1-C2-C3-C4 -6°; C3-C4-C5-O6 -155°; C4-C5-O6-H16 -172°; C4-C5-C7-C8 -114°; O1-C2-N10-O11 19° | 2.36 |
| 3 | O1-C2-C3-C4 126°; C3-C4-C5-O6 -19°; C4-C5-O6-H16 -85°; C4-C5-C7-C8 157°; O1-C2-N10-O11 164°; hydrogen bond O6-H···O9 2.14 Å | 8.67 |
| 4 | O1-C2-C3-C4 -121°; C3-C4-C5-O6 14°; C4-C5-O6-H16 -170°; C4-C5-C7-C8 -101°; O1-C2-N10-O11 -158° | 9.43 |